**Tautomeric equilibria (calculated, gas phase, 298.15 K, ±0.3 kcal/mol)**

tautomer A	tautomer B	ΔH (A to B) (kcal/mol)	ΔG (A to B) (kcal/mol)
N=C1CC=CO1	Nc1ccco1	-3.6	-3.9